Calculated reaction enthalpies from bond strengths (gas phase, 298.15 K, bond dissociation enthalpies in kcal/mol, ±0.5 kcal/mol):

COCC=CCCl + OO → OCCl + COCC=CO: ΔH -57.3 kcal/mol
  broken: C-C in COCC=CCCl 99.6, O-O in OO 50.1
  formed: C-O in OCCl 94.6, C-O in COCC=CO 112.4

O=C(O)Cn1ccc(=O)cc1 + N → Nn1ccc(=O)cc1 + CC(=O)O: ΔH 21.3 kcal/mol
  broken: N-C in O=C(O)Cn1ccc(=O)cc1 68.5, N-H in N 107.2
  formed: N-N in Nn1ccc(=O)cc1 55.8, C-H in CC(=O)O 98.6